Addition of bromine to the C=C bond with BrBr by substituent (computed, isolated molecules, 298.15 K, ±0.6 kcal/mol)

substituent: molecule; product; reaction enthalpy (kcal/mol)
H: CC(=O)C1C=CC1; CC(=O)C1CC(Br)C1Br; -35.0
cyclopropyl: CC(=O)C1C=C(C2CC2)C1; CC(=O)C1CC(Br)(C2CC2)C1Br; -33.5
carboxymethyl: CC(=O)C1C=C(CC(=O)O)C1; CC(=O)C1CC(Br)(CC(=O)O)C1Br; -32.8
fluoro: CC(=O)C1C=C(F)C1; CC(=O)C1CC(F)(Br)C1Br; -32.4
cyano: CC(=O)C1C=C(C#N)C1; CC(=O)C1CC(Br)(C#N)C1Br; -27.5